Conformers of O=C1CC[C@H](c2ccccc2)C[C@@H]1C1CC1 (calculated, isolated molecules, atoms numbered as in the SMILES, hydrogens last, ±0.4 kJ/mol)

| conformer | shape | relative energy (kJ/mol) |
| --- | --- | --- |
| 1 | C4-C5-C6-C7 117°; C12-C13-C14-C15 149° | 0.0 |
| 2 | C4-C5-C6-C7 -62°; C12-C13-C14-C15 48° | 6.2 |
| 3 | C4-C5-C6-C7 -63°; C12-C13-C14-C15 -84° | 7.6 |
| 4 | C4-C5-C6-C7 116°; C12-C13-C14-C15 88° | 17.0 |
| 5 | C4-C5-C6-C7 122°; C12-C13-C14-C15 159° | 19.4 |